Conformers of CC(=O)c1cocc1C(N)=O, calculated (gas phase, atoms numbered as in the SMILES, hydrogens last, machine-learned potential, ±0.1 kcal/mol)

conformer	shape	relative energy (kcal/mol)
1	C1-C2-C4-C5 0°; C7-C8-C9-N10 -179°; C8-C9-N10-H17 -180°; hydrogen bond N10-H···O3 1.83 Å	0.00
2	C1-C2-C4-C5 162°; C7-C8-C9-N10 -38°; C8-C9-N10-H17 -176°	5.71
3	C1-C2-C4-C5 149°; C7-C8-C9-N10 132°; C8-C9-N10-H17 -20°	7.76